Bonds broken and formed, calculated (isolated molecules, 298.15 K, bond dissociation enthalpies in kJ/mol, ±2 kJ/mol)

N#Cc1cccnc1 + F → N#Cc1ccc(F)nc1 + [H][H]; broken C-H in N#Cc1cccnc1 452.3, F-H in F 570.3; formed C-F in N#Cc1ccc(F)nc1 528.9, H-H in [H][H] 435.4; ΔH 1022.6 - 964.3 = 58.3 kJ/mol

OCCC#CCCO + F → OCCF + C#CCCO; broken C-C in OCCC#CCCO 523.8, F-H in F 570.3; formed C-F in OCCF 475.9, C-H in C#CCCO 556.8; ΔH 1094.1 - 1032.7 = 61.4 kJ/mol

C=C(C)O + ClCl → CC(O)=CCl + Cl; broken C-H in C=C(C)O 475.0, Cl-Cl in ClCl 242.0; formed C-Cl in CC(O)=CCl 412.9, H-Cl in Cl 431.1; ΔH 717.0 - 844.0 = -127.0 kJ/mol